## Conformers (computed, isolated molecules, atoms numbered as in the SMILES, hydrogens last, ±0.1 kcal/mol)

### CC(C)C/C=N/CN(C)C

| conformer | shape | relative energy (kcal/mol) |
| --- | --- | --- |
| 1 | C1-C2-C4-C5 -63°; C2-C4-C5-N6 123°; C5-N6-C7-N8 127°; N6-C7-N8-C9 -62° | 0.00 |
| 2 | C1-C2-C4-C5 171°; C2-C4-C5-N6 117°; C5-N6-C7-N8 -126°; N6-C7-N8-C9 62° | 0.29 |
| 3 | C1-C2-C4-C5 59°; C2-C4-C5-N6 102°; C5-N6-C7-N8 123°; N6-C7-N8-C9 -62° | 0.69 |
| 4 | C1-C2-C4-C5 60°; C2-C4-C5-N6 99°; C5-N6-C7-N8 -128°; N6-C7-N8-C9 62° | 0.87 |
| 5 | C1-C2-C4-C5 -63°; C2-C4-C5-N6 116°; C5-N6-C7-N8 127°; N6-C7-N8-C9 64° | 0.93 |

### C#C[C@@H](O)[C@@H](O)CC#N

| conformer | shape | relative energy (kcal/mol) |
| --- | --- | --- |
| 1 | C2-C3-O4-H12 48°; C2-C3-C5-O6 -172°; C3-C5-O6-H14 35°; C3-C5-C7-C8 -52°; hydrogen bond O6-H···O4 2.10 Å | 0.00 |
| 2 | C2-C3-O4-H12 177°; C2-C3-C5-O6 180°; C3-C5-O6-H14 178°; C3-C5-C7-C8 -172° | 0.43 |
| 3 | C2-C3-O4-H12 -44°; C2-C3-C5-O6 -64°; C3-C5-O6-H14 -47°; C3-C5-C7-C8 60°; hydrogen bond O6-H···O4 2.23 Å | 0.49 |
| 4 | C2-C3-O4-H12 -59°; C2-C3-C5-O6 58°; C3-C5-O6-H14 -55°; C3-C5-C7-C8 -56° | 1.23 |
| 5 | C2-C3-O4-H12 70°; C2-C3-C5-O6 -67°; C3-C5-O6-H14 -168°; C3-C5-C7-C8 180° | 1.38 |